## Computed electron affinities of radicals (isolated molecules, 298.15 K, from a machine-learned potential, ±0.4 kcal/mol)

| radical | anion | electron affinity (kcal/mol) |
| --- | --- | --- |
| Cc1ccc([O])[nH]1 | Cc1ccc([O-])[nH]1 | 29.4 |
| CC1=CC=C(O)[N]1 | Cc1ccc(O)[n-]1 | 38.4 |
| [CH2]S(=O)(=O)c1ccc(C)[nH]1 | [CH2-]S(=O)(=O)c1ccc(C)[nH]1 | 52.0 |
| CC1=CC=C(S(C)(=O)=O)[N]1 | Cc1ccc(S(C)(=O)=O)[n-]1 | 69.4 |
| Cc1ccc([S])[nH]1 | Cc1ccc([S-])[nH]1 | 41.7 |